# Heats of reaction (calculated, isolated molecules, 298.15 K, machine-learned potential, ±3 kJ/mol)

reaction: type; heat of reaction (kJ/mol)
- C=CC1CC=CCC1C=CBr ⇌ C=CC=CC=CBr + 1,3-butadiene, C=CC=C: reverse of the Diels-Alder reaction with 1,3-butadiene; 130.1
- CC=CC=CC(Br)CBr ⇌ C=CC=CC=CC + bromine, BrBr: reverse of the addition of bromine to the C=C bond; 99.4